**Calculated reaction enthalpies from bond strengths (gas phase, 298.15 K, bond dissociation enthalpies in kJ/mol, machine-learned potential, ±2 kJ/mol)**

OCOc1ccncc1 + [H][H] → O + COc1ccncc1: ΔH -60.1 kJ/mol
  broken: O-C in OCOc1ccncc1 412.7, H-H in [H][H] 435.4
  formed: O-H in O 496.4, C-H in COc1ccncc1 411.8